One bond to hydrogen stretched or pressed, computed positions (Å) and forces (meV/Å, ±9). Atoms in the order of the SMILES, hydrogens last

| molecule | bond | relaxed length (Å) | length (Å) | force on H, away from its neighbour (meV/Å) | energy above the relaxed shape (meV) |
| --- | --- | --- | --- | --- | --- |
| C[C@H](CB(O)O)OC(=O)CCO | C10–H21 | 1.091 | 1.200 | -2652 | 161 |

C[C@H](CB(O)O)OC(=O)CCO

Positions:
C1 -0.574 -1.873 0.795
C2 0.128 -0.538 0.713
C3 -0.621 0.582 1.410
B4 -0.609 0.507 2.985
O5 -1.283 1.397 3.773
O6 0.114 -0.463 3.610
O7 0.235 -0.248 -0.711
C8 1.181 0.641 -1.070
O9 1.917 1.183 -0.286
C10 1.204 0.888 -2.559
C11 0.460 -0.122 -3.415
O12 -0.942 -0.062 -3.243
H13 -0.669 -2.172 1.836
H14 -1.570 -1.807 0.355
H15 -0.011 -2.637 0.262
H16 1.140 -0.605 1.105
H17 -0.164 1.535 1.131
H18 -1.652 0.612 1.041
H19 -1.760 2.063 3.277
H20 0.069 -0.381 4.565
H21 2.360 0.945 -2.875
H22 0.781 1.882 -2.721
H23 0.645 0.102 -4.464
H24 0.834 -1.131 -3.217
H25 -1.108 -0.295 -2.326

Forces:
C1 -10 -11 -4
C2 -28 6 12
C3 13 12 11
B4 19 -26 7
O5 -19 22 -18
O6 -11 6 8
O7 1 10 -33
C8 140 8 -2
O9 -27 -3 2
C10 2269 110 -636
C11 97 -56 -50
O12 -4 21 49
H13 4 2 -7
H14 12 5 11
H15 0 0 0
H16 13 -4 -3
H17 -1 -1 1
H18 -7 1 -7
H19 7 -17 15
H20 0 4 -15
H21 -2553 -121 708
H22 91 8 -26
H23 -3 -3 9
H24 -4 22 -2
H25 -1 4 -30